A relaxed molecule, calculated positions (Å). Atoms in the order of the SMILES, hydrogens last

O/N=C(\CCc1ccccc1)c1ccncc1:

atom x y z
O1 2.536 2.490 -0.869
N2 2.071 1.895 0.309
C3 0.823 1.600 0.229
C4 -0.004 1.863 -0.998
C5 0.280 0.878 -2.148
C6 -0.115 -0.530 -1.802
C7 -1.414 -0.980 -2.044
C8 -1.814 -2.251 -1.647
C9 -0.916 -3.091 -0.998
C10 0.384 -2.658 -0.761
C11 0.781 -1.387 -1.163
C12 0.246 0.992 1.450
C13 -0.917 0.228 1.409
C14 -1.403 -0.327 2.589
N15 -0.829 -0.169 3.782
C16 0.285 0.572 3.811
C17 0.853 1.164 2.695
H18 3.455 2.668 -0.655
H19 0.226 2.872 -1.340
H20 -1.061 1.830 -0.737
H21 1.338 0.925 -2.397
H22 -0.281 1.211 -3.022
H23 -2.116 -0.328 -2.549
H24 -2.823 -2.585 -1.844
H25 -1.224 -4.080 -0.685
H26 1.089 -3.307 -0.261
H27 1.791 -1.049 -0.968
H28 -1.434 0.030 0.481
H29 -2.300 -0.932 2.569
H30 0.741 0.701 4.785
H31 1.753 1.756 2.784

Double bond: N2=C3
Aromatic bonds: C6:C7, C6:C11, C7:C8, C8:C9, C9:C10, C10:C11, C12:C13, C12:C17, C13:C14, C14:N15, N15:C16, C16:C17

N2=C3 E: O1 and C12 on opposite sides